**Calculated conformers of NN[C@]1(C#Cc2cccc(CO)c2)CNCN(C(F)F)C1 (gas phase, atoms numbered as in the SMILES, hydrogens last, ±0.4 kJ/mol)**

conformer	shape	relative energy (kJ/mol)
1	H22-N1-N2-C3 -81°; N1-N2-C3-C4 59°; C9-C10-C11-O12 137°; C10-C11-O12-H30 -58°; C16-N17-C18-F19 75°; N2 on C3 axial; C4 on C3 equatorial; C18 on N17 axial	0.00
2	H22-N1-N2-C3 -81°; N1-N2-C3-C4 59°; C9-C10-C11-O12 -52°; C10-C11-O12-H30 -56°; C16-N17-C18-F19 74°; N2 on C3 axial; C4 on C3 equatorial; C18 on N17 axial	0.71
3	H22-N1-N2-C3 86°; N1-N2-C3-C4 50°; C9-C10-C11-O12 -14°; C10-C11-O12-H30 178°; C16-N17-C18-F19 -177°; N2 on C3 axial; C4 on C3 equatorial; C18 on N17 axial	3.25
4	H22-N1-N2-C3 -81°; N1-N2-C3-C4 51°; C9-C10-C11-O12 -133°; C10-C11-O12-H30 56°; C16-N17-C18-F19 -94°; N2 on C3 axial; C4 on C3 equatorial; C18 on N17 axial	3.44
5	H22-N1-N2-C3 -79°; N1-N2-C3-C4 52°; C9-C10-C11-O12 -19°; C10-C11-O12-H30 174°; C16-N17-C18-F19 -93°; N2 on C3 axial; C4 on C3 equatorial; C18 on N17 axial	7.23